Reaction enthalpies from bond strengths, calculated (isolated molecules, 298.15 K, bond dissociation enthalpies in kJ/mol, ±2 kJ/mol):

C#CCC1OC1F + BrBr → FC1OC1Br + C#CCBr; broken C-C in C#CCC1OC1F 353.9, Br-Br in BrBr 192.5; formed C-Br in FC1OC1Br 306.6, C-Br in C#CCBr 236.6; ΔH 546.4 - 543.2 = 3.2 kJ/mol

CC(=O)C1OC1O + O → CO + O=CC1OC1O; broken C-C in CC(=O)C1OC1O 367.5, O-H in O 496.4; formed C-O in CO 384.1, C-H in O=CC1OC1O 382.4; ΔH 863.9 - 766.5 = 97.4 kJ/mol